**Tautomers (calculated, gas phase, 298.15 K, ±0.5 kcal/mol)**

tautomer A: tautomer B | ΔH (A to B) (kcal/mol) | ΔG (A to B) (kcal/mol) | B at equilibrium (%)
COC=C(O)COP(=O)(O)O: COCC(=O)COP(=O)(O)O | -8.4 | -8.5 | >99
COCC(O)=COP(=O)(O)O: COCC(=O)COP(=O)(O)O | -10.5 | -9.9 | >99
COC=C(O)CS(C)(=O)=O: COCC(=O)CS(C)(=O)=O | -6.1 | -6.3 | >99
COCC(O)=CS(C)(=O)=O: COCC(=O)CS(C)(=O)=O | -3.1 | -3.5 | >99
COCC(O)=C=[N+]([O-])O: COCC(=O)C[N+](=O)[O-] | -45.7 | -45.4 | >99
COC=C(O)C=[N+]([O-])O: COCC(=O)C[N+](=O)[O-] | -12.5 | -12.4 | >99
COCC(=O)C=[N+]([O-])O: COCC(=O)C[N+](=O)[O-] | -3.3 | -4.1 | >99
COC=C(O)C[N+](=O)[O-]: COCC(=O)C[N+](=O)[O-] | -5.6 | -5.3 | >99
COCCC(O)=CC1CO1: COCCC(=O)CC1CO1 | -6.3 | -7.0 | >99
COCC=C(O)CC1CO1: COCCC(=O)CC1CO1 | -7.9 | -8.8 | >99
COCCC(O)=Cc1ccc(C(F)(F)F)cc1: COCCC(=O)Cc1ccc(C(F)(F)F)cc1 | -6.9 | -7.6 | >99
COCC=C(O)Cc1ccc(C(F)(F)F)cc1: COCCC(=O)Cc1ccc(C(F)(F)F)cc1 | -7.5 | -8.2 | >99
COOCC(O)=CC=O: COOCC(=O)CC=O | 2.3 | 1.3 | 10
COOC=C(O)C=CO: COOCC(=O)CC=O | -9.6 | -10.6 | >99
COOC=C(O)CC=O: COOCC(=O)CC=O | -9.2 | -9.2 | >99
COOCC(=O)C=CO: COOCC(=O)CC=O | 3.2 | 2.3 | 2
COP(=O)(C=C(O)CC1CC1)OC: COP(=O)(CC(=O)CC1CC1)OC | -1.0 | -1.5 | 92
COP(=O)(CC(O)=CC1CC1)OC: COP(=O)(CC(=O)CC1CC1)OC | -6.1 | -6.4 | >99
COP(=O)(CC(O)=CCc1ccccc1)OC: COP(=O)(CC(=O)CCc1ccccc1)OC | -8.7 | -8.3 | >99
COP(=O)(C=C(O)CCc1ccccc1)OC: COP(=O)(CC(=O)CCc1ccccc1)OC | -1.5 | -1.2 | 89